Deprotonation enthalpies of C#CCC(C)OC(C)=O (calculated, isolated molecules, 298.15 K, ±0.5 kcal/mol)

ion formed: atom; deprotonation enthalpy (kcal/mol)
- C#CCC(C)OC([CH2-])=O: C; 367.8
- [C-]#CCC(C)OC(C)=O: C; 375.3